# Calculated electron affinities of radicals (gas phase, 298.15 K, from a machine-learned potential, ±0.5 kcal/mol)

radical: anion; electron affinity (kcal/mol)
FC(F)C1[N]CCCN1: FC(F)C1[N-]CCCN1; 32.3
FC(F)C1SC[N]c2n[nH]nc21: FC(F)C1SC[N-]c2n[nH]nc21; 51.3
FC(F)C1SCNC2=N[N]N=C21: FC(F)C1SCNc2n[n-]nc21; 70.3